## Computed bond strengths (isolated molecules, 298.15 K, some bonds left out, ±0.019 eV)

### CO[SiH2]OCCCl

bond: radicals formed, bond dissociation enthalpy (eV)
O-Si: CO[SiH2] + [O]CCCl, 5.242
O-Si: C[O] (methoxy radical) + [SiH2]OCCCl, 5.228
C-H: CO[SiH2]OC[CH]Cl + [H] (hydrogen atom), 4.285
C-H: [CH2]O[SiH2]OCCCl + [H] (hydrogen atom), 4.213
Si-H: CO[SiH]OCCCl + [H] (hydrogen atom), 4.166
C-O: CO[SiH2][O] + [CH2]CCl, 4.155
C-O: [CH3] (methyl radical) + [O][SiH2]OCCCl, 4.096
C-H: CO[SiH2]O[CH]CCl + [H] (hydrogen atom), 4.048
C-C: [CH2]O[SiH2]OC + [CH2]Cl, 3.748
C-Cl: [CH2]CO[SiH2]OC + [Cl] (chlorine atom), 3.721

### CO[SiH2]S

O-Si: C[O] (methoxy radical) + [SiH2]S, 4.976
C-H: [CH2]O[SiH2]S + [H] (hydrogen atom), 4.231
C-O: [CH3] (methyl radical) + [O][SiH2]S, 4.114
S-Si: CO[SiH2] + [SH] (sulfanyl radical), 4.073
Si-H: CO[SiH]S + [H] (hydrogen atom), 4.009
S-H: CO[SiH2][S] + [H] (hydrogen atom), 3.890

### CO[SiH2]S(C)(=O)=O

O-Si: C[O] (methoxy radical) + CS(=O)(=O)[SiH2], 5.015
C-H: [CH2]S(=O)(=O)[SiH2]OC + [H] (hydrogen atom), 4.520
C-H: [CH2]O[SiH2]S(C)(=O)=O + [H] (hydrogen atom), 4.267
Si-H: CO[SiH]S(C)(=O)=O + [H] (hydrogen atom), 3.998
C-O: [CH3] (methyl radical) + CS(=O)(=O)[SiH2][O], 3.936
S-Si: CO[SiH2] + C[S](=O)=O, 2.912
C-S: CO[SiH2][S](=O)=O + [CH3] (methyl radical), 2.738

### CO[SiH2]SC

O-Si: C[O] (methoxy radical) + CS[SiH2], 4.950
C-H: [CH2]O[SiH2]SC + [H] (hydrogen atom), 4.208
C-H: [CH2]S[SiH2]OC + [H] (hydrogen atom), 4.139
C-O: [CH3] (methyl radical) + CS[SiH2][O], 4.018
Si-H: CO[SiH]SC + [H] (hydrogen atom), 4.017
S-Si: CO[SiH2] + C[S], 3.888
C-S: CO[SiH2][S] + [CH3] (methyl radical), 3.194

### CO[SiH2][Si](C)(C)C

O-Si: C[O] (methoxy radical) + C[Si](C)(C)[SiH2], 4.652
C-H: [CH2][Si](C)(C)[SiH2]OC + [H] (hydrogen atom), 4.342
C-H: [CH2]O[SiH2][Si](C)(C)C + [H] (hydrogen atom), 4.186
Si-H: CO[SiH][Si](C)(C)C + [H] (hydrogen atom), 3.862
C-Si: CO[SiH2][Si](C)C + [CH3] (methyl radical), 3.837
Si-Si: CO[SiH2] + C[Si](C)C, 3.421

### CO[SiH2]c1ccc(F)cc1

C-F: CO[SiH2]c1cc[c]cc1 + [F] (fluorine atom), 5.489
C-H: CO[SiH2]c1c[c]c(F)cc1 + [H] (hydrogen atom), 4.983
O-Si: C[O] (methoxy radical) + Fc1ccc([SiH2])cc1, 4.916
C-H: CO[SiH2]c1[c]cc(F)cc1 + [H] (hydrogen atom), 4.848
C-Si: CO[SiH2] + Fc1cc[c]cc1, 4.463
C-H: [CH2]O[SiH2]c1ccc(F)cc1 + [H] (hydrogen atom), 4.201
C-O: [CH3] (methyl radical) + [O][SiH2]c1ccc(F)cc1, 4.083
Si-H: CO[SiH]c1ccc(F)cc1 + [H] (hydrogen atom), 4.019

### CO[SiH2]c1ccccc1

O-Si: C[O] (methoxy radical) + [SiH2]c1ccccc1, 4.907
C-H: CO[SiH2]c1cc[c]cc1 + [H] (hydrogen atom), 4.874
C-H: CO[SiH2]c1c[c]ccc1 + [H] (hydrogen atom), 4.872
C-H: CO[SiH2]c1[c]cccc1 + [H] (hydrogen atom), 4.832
C-Si: CO[SiH2] + [c]1ccccc1 (phenyl radical), 4.407
C-H: [CH2]O[SiH2]c1ccccc1 + [H] (hydrogen atom), 4.198
C-O: [CH3] (methyl radical) + [O][SiH2]c1ccccc1, 4.077
Si-H: CO[SiH]c1ccccc1 + [H] (hydrogen atom), 4.016

### CO[SiH2]c1ccco1

C-H: CO[SiH2]c1c[c]co1 + [H] (hydrogen atom), 5.199
C-H: CO[SiH2]c1[c]cco1 + [H] (hydrogen atom), 5.174
C-H: CO[SiH2]c1cc[c]o1 + [H] (hydrogen atom), 5.169
O-Si: C[O] (methoxy radical) + [SiH2]c1ccco1, 4.916
C-Si: CO[SiH2] + [c]1ccco1, 4.817
C-H: [CH2]O[SiH2]c1ccco1 + [H] (hydrogen atom), 4.204
C-O: [CH3] (methyl radical) + [O][SiH2]c1ccco1, 4.102
Si-H: CO[SiH]c1ccco1 + [H] (hydrogen atom), 4.051